# Calculated heats of reaction (gas phase, 298.15 K, ±0.03 eV)

reaction: type; heat of reaction (eV); Gibbs energy of reaction (eV)
- CC(C)CC(F)C(F)F + ClCl (chlorine) → CC(C)CC(F)C(F)(F)Cl + Cl (hydrogen chloride): chlorination of a saturated carbon; -1.266; -1.225
- CC(C)CC(F)C(F)F + ClCl (chlorine) → CC(C)(Cl)CC(F)C(F)F + Cl (hydrogen chloride): chlorination of a saturated carbon; -1.430; -1.375